Computed heats of reaction (isolated molecules, 298.15 K, machine-learned potential, ±0.7 kcal/mol):

reaction: type; reaction enthalpy (kcal/mol); ΔG (kcal/mol)
CCc1ccc(Br)cc1 + chlorine, ClCl -> ClCCc1ccc(Br)cc1 + hydrogen chloride, Cl: chlorination of a saturated carbon; -28.6; -28.0
CCc1ccc(C(=O)OC)cc1 + methane, C -> CCc1ccc(C)cc1 + methyl formate, COC=O: exchange of groups with methane; 10.5; 7.6
CCc1ccc(C(N)=O)cc1 + nitric acid, O[N+](=O)[O-] -> CCc1ccc(C(N)=O)cc1[N+](=O)[O-] + water, O: nitration of the aromatic ring with nitric acid; -27.9; -26.0
CCc1ccc(C=O)cc1 + hydrogen peroxide, OO -> CCc1ccc(C(=O)O)cc1 + water, O: oxidation of the C(=O)-H group with hydrogen peroxide; -87.2; -85.8
CCc1ccc(CC)cc1 + methane, C -> ethane, CC + CCc1ccc(C)cc1: exchange of groups with methane; 2.7; 0.9
CCc1ccc(CN)cc1 + nitric acid, O[N+](=O)[O-] -> CCc1ccc(CN)cc1[N+](=O)[O-] + water, O: nitration of the aromatic ring with nitric acid; -29.1; -27.1